Computed proton affinities of c1nnc2nc[nH]c2n1 (gas phase, 298.15 K, ±2 kJ/mol)

{"ion_formed": "c1nc2n[nH+]cnc2[nH]1", "atom": "N", "proton_affinity_kj_per_mol": 909.6}
{"ion_formed": "c1n[nH+]c2nc[nH]c2n1", "atom": "N", "proton_affinity_kj_per_mol": 896.2}
{"ion_formed": "c1nnc2[nH+]c[nH]c2n1", "atom": "N", "proton_affinity_kj_per_mol": 874.5}
{"ion_formed": "c1nc2nnc[nH+]c2[nH]1", "atom": "N", "proton_affinity_kj_per_mol": 827.4}